## Conformers (computed, gas phase, atoms numbered as in the SMILES, hydrogens last, from a machine-learned potential, ±0.4 kJ/mol)

### CNC(=O)[C@@H]1OCC[C@@H]([Si](C)(C)C)[C@H]1B(O)O

conformer: shape | energy above the lowest (kJ/mol)
1: C1-N2-C3-O4 2°; N2-C3-C5-O6 16°; C8-C9-Si10-C11 -155°; C9-C14-B15-O16 128°; C14-B15-O16-H38 15°; C3 on C5 equatorial; Si10 on C9 axial; B15 on C14 equatorial; hydrogen bond O16-H···O4 1.73 Å | 0.00
2: C1-N2-C3-O4 1°; N2-C3-C5-O6 0°; C8-C9-Si10-C11 -87°; C9-C14-B15-O16 175°; C14-B15-O16-H38 0°; hydrogen bond O16-H···O4 1.75 Å | 9.13
3: C1-N2-C3-O4 -4°; N2-C3-C5-O6 -22°; C8-C9-Si10-C11 -36°; C9-C14-B15-O16 74°; C14-B15-O16-H38 175°; C3 on C5 equatorial; Si10 on C9 axial; B15 on C14 equatorial | 25.65
4: C1-N2-C3-O4 0°; N2-C3-C5-O6 -5°; C8-C9-Si10-C11 59°; C9-C14-B15-O16 78°; C14-B15-O16-H38 178° | 39.92

### CNC(=O)[C@@H]1OCC[C@H]([Si](C)(C)C)[C@@H]1B(O)O

1: C1-N2-C3-O4 -2°; N2-C3-C5-O6 -18°; C8-C9-Si10-C11 -25°; C9-C14-B15-O16 170°; C14-B15-O16-H38 3°; C3 on C5 equatorial; Si10 on C9 equatorial; B15 on C14 axial; hydrogen bond O16-H···O4 1.93 Å | 0.00
2: C1-N2-C3-O4 -4°; N2-C3-C5-O6 -15°; C8-C9-Si10-C11 -53°; C9-C14-B15-O16 98°; C14-B15-O16-H38 8°; C3 on C5 equatorial; Si10 on C9 equatorial; B15 on C14 axial; hydrogen bond O17-H···O6 2.02 Å | 14.67
3: C1-N2-C3-O4 -1°; N2-C3-C5-O6 -12°; C8-C9-Si10-C11 -165°; C9-C14-B15-O16 -11°; C14-B15-O16-H38 -2°; C3 on C5 equatorial; Si10 on C9 equatorial; B15 on C14 axial; hydrogen bond O17-H···O4 1.97 Å | 16.62
4: C1-N2-C3-O4 -5°; N2-C3-C5-O6 -18°; C8-C9-Si10-C11 -50°; C9-C14-B15-O16 86°; C14-B15-O16-H38 179°; C3 on C5 equatorial; Si10 on C9 equatorial; B15 on C14 axial | 31.96

### CNC(=O)[C@@H]1OCC[C@H]([Si](C)(C)C)[C@H]1B(O)O

1: C1-N2-C3-O4 -1°; N2-C3-C5-O6 -12°; C8-C9-Si10-C11 162°; C9-C14-B15-O16 -109°; C14-B15-O16-H38 -178°; C3 on C5 equatorial; Si10 on C9 equatorial; B15 on C14 equatorial | 0.00
2: C1-N2-C3-O4 3°; N2-C3-C5-O6 -12°; C8-C9-Si10-C11 169°; C9-C14-B15-O16 -118°; C14-B15-O16-H38 -19° | 12.78
3: C1-N2-C3-O4 1°; N2-C3-C5-O6 -2°; C8-C9-Si10-C11 63°; C9-C14-B15-O16 50°; C14-B15-O16-H38 175° | 24.02
4: C1-N2-C3-O4 -175°; N2-C3-C5-O6 -63°; C8-C9-Si10-C11 -176°; C9-C14-B15-O16 26°; C14-B15-O16-H38 -5°; C3 on C5 equatorial; Si10 on C9 equatorial; B15 on C14 equatorial; hydrogen bond O17-H···O4 1.89 Å | 24.49
5: C1-N2-C3-O4 -171°; N2-C3-C5-O6 29°; C8-C9-Si10-C11 50°; C9-C14-B15-O16 51°; C14-B15-O16-H38 174°; C3 on C5 equatorial; Si10 on C9 equatorial; B15 on C14 equatorial | 35.41

### COC(=O)NC(N)=S

1: C1-O2-C3-O4 0°; O2-C3-N5-C6 -179°; C3-N5-C6-N7 -1°; N5-C6-N7-H13 0°; hydrogen bond N7-H···O4 1.93 Å | 0.00
2: C1-O2-C3-O4 0°; O2-C3-N5-C6 0°; C3-N5-C6-N7 -1°; N5-C6-N7-H13 180° | 19.43
3: C1-O2-C3-O4 180°; O2-C3-N5-C6 180°; C3-N5-C6-N7 0°; N5-C6-N7-H13 -180°; hydrogen bond N7-H···O4 1.89 Å | 29.83